Isomers, computed (gas phase, 298.15 K):

C9H10N2 (±2 kJ/mol):

isomer	ΔH relative to the lowest isomer listed (kJ/mol)
CC(C)c1ccc(C#N)nc1	0.0
C#Cc1ccc(N(C)C)nc1	163.1
C#Cc1ccc(N(C)C)cn1	197.4

C11H12N2 (±1 kJ/mol):

isomer	ΔH relative to the lowest isomer listed (kJ/mol)
N#CCC/C=C/c1ccc(N)cc1	0.0
N#CCC/C=C\c1ccc(N)cc1	8.3

C16H24N2O5S (±1.4 kJ/mol):

isomer	ΔH relative to the lowest isomer listed (kJ/mol)
CS[C@H]1OC[C@H](C)C[C@@]1(C(N)=O)[C@H](COc1cocc1N)C(C)=O	0.0
CS[C@H]1OC[C@@H](C)C[C@]1(C(N)=O)[C@H](COc1cocc1N)C(C)=O	1.6
CS[C@H]1OC[C@@H](C)C[C@]1(C(N)=O)[C@@H](COc1cocc1N)C(C)=O	2.8
CS[C@H]1OC[C@H](C)C[C@@]1(C(N)=O)[C@@H](COc1cocc1N)C(C)=O	3.0